## Bond strengths (computed, gas phase, 298.15 K, some bonds left out, machine-learned potential, ±0.5 kcal/mol)

### CC(C)NC(=S)NCN

{"bond": "C-N", "radicals_formed": "CC(C)NC([NH])=S + [CH2]N", "bond_dissociation_enthalpy_kcal_per_mol": 77.3}
{"bond": "C-N", "radicals_formed": "[CH2]NC(=S)NC(C)C + amino radical ([NH2])", "bond_dissociation_enthalpy_kcal_per_mol": 82.4}
{"bond": "C-C", "radicals_formed": "methyl radical ([CH3]) + C[CH]NC(=S)NCN", "bond_dissociation_enthalpy_kcal_per_mol": 82.8}
{"bond": "C-N", "radicals_formed": "isopropyl radical (C[CH]C) + [NH]C(=S)NCN", "bond_dissociation_enthalpy_kcal_per_mol": 82.8}
{"bond": "C-N", "radicals_formed": "CC(C)N[C]=S + [NH]CN", "bond_dissociation_enthalpy_kcal_per_mol": 90.6}
{"bond": "C-N", "radicals_formed": "CC(C)[NH] + NCN[C]=S", "bond_dissociation_enthalpy_kcal_per_mol": 91.4}
{"bond": "C-H", "radicals_formed": "CC(C)NC(=S)N[CH]N + hydrogen atom ([H])", "bond_dissociation_enthalpy_kcal_per_mol": 92.3}
{"bond": "C-H", "radicals_formed": "C[C](C)NC(=S)NCN + hydrogen atom ([H])", "bond_dissociation_enthalpy_kcal_per_mol": 93.5}
{"bond": "N-H", "radicals_formed": "CC(C)[N]C(=S)NCN + hydrogen atom ([H])", "bond_dissociation_enthalpy_kcal_per_mol": 97.3}
{"bond": "N-H", "radicals_formed": "CC(C)NC(=S)[N]CN + hydrogen atom ([H])", "bond_dissociation_enthalpy_kcal_per_mol": 98.9}
{"bond": "C-H", "radicals_formed": "[CH2]C(C)NC(=S)NCN + hydrogen atom ([H])", "bond_dissociation_enthalpy_kcal_per_mol": 102.0}
{"bond": "N-H", "radicals_formed": "CC(C)NC(=S)NC[NH] + hydrogen atom ([H])", "bond_dissociation_enthalpy_kcal_per_mol": 102.4}

### C#CC1CCCC(C=O)N1

{"bond": "C-C", "radicals_formed": "C#CC1CCC[CH]N1 + formyl radical ([CH]=O)", "bond_dissociation_enthalpy_kcal_per_mol": 77.2}
{"bond": "C-H", "radicals_formed": "C#C[C]1CCCC(C=O)N1 + hydrogen atom ([H])", "bond_dissociation_enthalpy_kcal_per_mol": 82.0}
{"bond": "C-H", "radicals_formed": "C#CC1CCCC([C]=O)N1 + hydrogen atom ([H])", "bond_dissociation_enthalpy_kcal_per_mol": 90.0}
{"bond": "N-H", "radicals_formed": "C#CC1CCCC(C=O)[N]1 + hydrogen atom ([H])", "bond_dissociation_enthalpy_kcal_per_mol": 97.5}
{"bond": "C-H", "radicals_formed": "C#CC1C[CH]CC(C=O)N1 + hydrogen atom ([H])", "bond_dissociation_enthalpy_kcal_per_mol": 99.6}
{"bond": "C-H", "radicals_formed": "C#CC1CC[CH]C(C=O)N1 + hydrogen atom ([H])", "bond_dissociation_enthalpy_kcal_per_mol": 100.9}
{"bond": "C-H", "radicals_formed": "C#CC1[CH]CCC(C=O)N1 + hydrogen atom ([H])", "bond_dissociation_enthalpy_kcal_per_mol": 101.4}
{"bond": "C-C", "radicals_formed": "[C]#C + O=CC1CCC[CH]N1", "bond_dissociation_enthalpy_kcal_per_mol": 118.5}
{"bond": "C-H", "radicals_formed": "[C]#CC1CCCC(C=O)N1 + hydrogen atom ([H])", "bond_dissociation_enthalpy_kcal_per_mol": 132.1}

### COC(=O)c1nc(SC)c[nH]1

{"bond": "C-S", "radicals_formed": "COC(=O)c1nc([S])c[nH]1 + methyl radical ([CH3])", "bond_dissociation_enthalpy_kcal_per_mol": 66.4}
{"bond": "C-O", "radicals_formed": "methyl radical ([CH3]) + CSc1c[nH]c(C([O])=O)n1", "bond_dissociation_enthalpy_kcal_per_mol": 90.0}
{"bond": "N-H", "radicals_formed": "COC(=O)C1=NC(SC)=C[N]1 + hydrogen atom ([H])", "bond_dissociation_enthalpy_kcal_per_mol": 90.4}
{"bond": "C-S", "radicals_formed": "COC(=O)c1n[c]c[nH]1 + C[S]", "bond_dissociation_enthalpy_kcal_per_mol": 91.2}
{"bond": "C-H", "radicals_formed": "[CH2]Sc1c[nH]c(C(=O)OC)n1 + hydrogen atom ([H])", "bond_dissociation_enthalpy_kcal_per_mol": 94.7}
{"bond": "C-H", "radicals_formed": "[CH2]OC(=O)c1nc(SC)c[nH]1 + hydrogen atom ([H])", "bond_dissociation_enthalpy_kcal_per_mol": 99.4}
{"bond": "C-O", "radicals_formed": "methoxy radical (C[O]) + CSc1c[nH]c([C]=O)n1", "bond_dissociation_enthalpy_kcal_per_mol": 101.5}
{"bond": "C-C", "radicals_formed": "CO[C]=O + CSc1c[nH][c]n1", "bond_dissociation_enthalpy_kcal_per_mol": 111.7}
{"bond": "C-H", "radicals_formed": "COC(=O)c1nc(SC)[c][nH]1 + hydrogen atom ([H])", "bond_dissociation_enthalpy_kcal_per_mol": 121.4}

### COC(=O)OCC(F)(F)F

{"bond": "C-O", "radicals_formed": "COC([O])=O + [CH2]C(F)(F)F", "bond_dissociation_enthalpy_kcal_per_mol": 87.7}
{"bond": "C-O", "radicals_formed": "methyl radical ([CH3]) + [O]C(=O)OCC(F)(F)F", "bond_dissociation_enthalpy_kcal_per_mol": 89.8}
{"bond": "C-C", "radicals_formed": "[CH2]OC(=O)OC + F[C](F)F", "bond_dissociation_enthalpy_kcal_per_mol": 96.2}
{"bond": "C-H", "radicals_formed": "COC(=O)O[CH]C(F)(F)F + hydrogen atom ([H])", "bond_dissociation_enthalpy_kcal_per_mol": 100.1}
{"bond": "C-H", "radicals_formed": "[CH2]OC(=O)OCC(F)(F)F + hydrogen atom ([H])", "bond_dissociation_enthalpy_kcal_per_mol": 100.4}
{"bond": "C-O", "radicals_formed": "CO[C]=O + [O]CC(F)(F)F", "bond_dissociation_enthalpy_kcal_per_mol": 101.7}
{"bond": "C-O", "radicals_formed": "methoxy radical (C[O]) + O=[C]OCC(F)(F)F", "bond_dissociation_enthalpy_kcal_per_mol": 103.6}
{"bond": "C-F", "radicals_formed": "COC(=O)OC[C](F)F + fluorine atom ([F])", "bond_dissociation_enthalpy_kcal_per_mol": 126.8}

### CC(=O)Oc1cccc(C=CCS)c1

{"bond": "C-S", "radicals_formed": "[CH2]C=Cc1cccc(OC(C)=O)c1 + sulfanyl radical ([SH])", "bond_dissociation_enthalpy_kcal_per_mol": 56.2}
{"bond": "C-O", "radicals_formed": "acetyl radical (C[C]=O) + [O]c1cccc(C=CCS)c1", "bond_dissociation_enthalpy_kcal_per_mol": 76.2}
{"bond": "C-H", "radicals_formed": "CC(=O)Oc1cccc(C=C[CH]S)c1 + hydrogen atom ([H])", "bond_dissociation_enthalpy_kcal_per_mol": 78.8}
{"bond": "S-H", "radicals_formed": "CC(=O)Oc1cccc(C=CC[S])c1 + hydrogen atom ([H])", "bond_dissociation_enthalpy_kcal_per_mol": 87.9}
{"bond": "C-C", "radicals_formed": "methyl radical ([CH3]) + O=[C]Oc1cccc(C=CCS)c1", "bond_dissociation_enthalpy_kcal_per_mol": 93.2}
{"bond": "C-C", "radicals_formed": "[CH]=Cc1cccc(OC(C)=O)c1 + [CH2]S", "bond_dissociation_enthalpy_kcal_per_mol": 95.4}
{"bond": "C-H", "radicals_formed": "[CH2]C(=O)Oc1cccc(C=CCS)c1 + hydrogen atom ([H])", "bond_dissociation_enthalpy_kcal_per_mol": 98.5}
{"bond": "C-O", "radicals_formed": "CC([O])=O + SCC=Cc1c[c]ccc1", "bond_dissociation_enthalpy_kcal_per_mol": 99.9}
{"bond": "C-H", "radicals_formed": "CC(=O)Oc1cccc([C]=CCS)c1 + hydrogen atom ([H])", "bond_dissociation_enthalpy_kcal_per_mol": 105.4}
{"bond": "C-H", "radicals_formed": "CC(=O)Oc1cccc(C=[C]CS)c1 + hydrogen atom ([H])", "bond_dissociation_enthalpy_kcal_per_mol": 109.5}
{"bond": "C-H", "radicals_formed": "CC(=O)Oc1c[c]cc(C=CCS)c1 + hydrogen atom ([H])", "bond_dissociation_enthalpy_kcal_per_mol": 113.0}
{"bond": "C-H", "radicals_formed": "CC(=O)Oc1cc[c]c(C=CCS)c1 + hydrogen atom ([H])", "bond_dissociation_enthalpy_kcal_per_mol": 113.6}
{"bond": "C-H", "radicals_formed": "CC(=O)Oc1[c]c(C=CCS)ccc1 + hydrogen atom ([H])", "bond_dissociation_enthalpy_kcal_per_mol": 113.8}
{"bond": "C-H", "radicals_formed": "CC(=O)Oc1[c]ccc(C=CCS)c1 + hydrogen atom ([H])", "bond_dissociation_enthalpy_kcal_per_mol": 114.1}
{"bond": "C-C", "radicals_formed": "CC(=O)Oc1c[c]ccc1 + [CH]=CCS", "bond_dissociation_enthalpy_kcal_per_mol": 117.3}

### CN(COc1ccccc1)N=O

{"bond": "N-N", "radicals_formed": "C[N]COc1ccccc1 + [N]=O", "bond_dissociation_enthalpy_kcal_per_mol": 46.7}
{"bond": "C-O", "radicals_formed": "[CH2]N(C)N=O + phenoxy radical ([O]c1ccccc1)", "bond_dissociation_enthalpy_kcal_per_mol": 58.4}
{"bond": "C-N", "radicals_formed": "C[N]N=O + [CH2]Oc1ccccc1", "bond_dissociation_enthalpy_kcal_per_mol": 69.5}
{"bond": "C-N", "radicals_formed": "methyl radical ([CH3]) + O=N[N]COc1ccccc1", "bond_dissociation_enthalpy_kcal_per_mol": 71.2}
{"bond": "C-H", "radicals_formed": "[CH2]N(COc1ccccc1)N=O + hydrogen atom ([H])", "bond_dissociation_enthalpy_kcal_per_mol": 91.5}
{"bond": "C-O", "radicals_formed": "CN(C[O])N=O + phenyl radical ([c]1ccccc1)", "bond_dissociation_enthalpy_kcal_per_mol": 102.0}
{"bond": "C-H", "radicals_formed": "CN(COc1[c]cccc1)N=O + hydrogen atom ([H])", "bond_dissociation_enthalpy_kcal_per_mol": 112.7}
{"bond": "C-H", "radicals_formed": "CN(COc1c[c]ccc1)N=O + hydrogen atom ([H])", "bond_dissociation_enthalpy_kcal_per_mol": 112.7}
{"bond": "C-H", "radicals_formed": "CN(COc1cc[c]cc1)N=O + hydrogen atom ([H])", "bond_dissociation_enthalpy_kcal_per_mol": 113.7}

### CC(=O)Nc1ccnc(-c2ccccc2)c1

{"bond": "C-N", "radicals_formed": "acetyl radical (C[C]=O) + [NH]c1ccnc(-c2ccccc2)c1", "bond_dissociation_enthalpy_kcal_per_mol": 86.9}
{"bond": "C-C", "radicals_formed": "methyl radical ([CH3]) + O=[C]Nc1ccnc(-c2ccccc2)c1", "bond_dissociation_enthalpy_kcal_per_mol": 88.4}
{"bond": "C-H", "radicals_formed": "[CH2]C(=O)Nc1ccnc(-c2ccccc2)c1 + hydrogen atom ([H])", "bond_dissociation_enthalpy_kcal_per_mol": 98.0}
{"bond": "N-H", "radicals_formed": "CC(=O)[N]c1ccnc(-c2ccccc2)c1 + hydrogen atom ([H])", "bond_dissociation_enthalpy_kcal_per_mol": 100.6}
{"bond": "C-H", "radicals_formed": "CC(=O)Nc1c[c]nc(-c2ccccc2)c1 + hydrogen atom ([H])", "bond_dissociation_enthalpy_kcal_per_mol": 107.0}
{"bond": "C-N", "radicals_formed": "CC([NH])=O + [c]1ccnc(-c2ccccc2)c1", "bond_dissociation_enthalpy_kcal_per_mol": 110.5}
{"bond": "C-H", "radicals_formed": "CC(=O)Nc1ccnc(-c2[c]cccc2)c1 + hydrogen atom ([H])", "bond_dissociation_enthalpy_kcal_per_mol": 111.2}
{"bond": "C-H", "radicals_formed": "CC(=O)Nc1[c]c(-c2ccccc2)ncc1 + hydrogen atom ([H])", "bond_dissociation_enthalpy_kcal_per_mol": 111.9}
{"bond": "C-H", "radicals_formed": "CC(=O)Nc1ccnc(-c2c[c]ccc2)c1 + hydrogen atom ([H])", "bond_dissociation_enthalpy_kcal_per_mol": 112.5}
{"bond": "C-H", "radicals_formed": "CC(=O)Nc1ccnc(-c2cc[c]cc2)c1 + hydrogen atom ([H])", "bond_dissociation_enthalpy_kcal_per_mol": 112.8}
{"bond": "C-H", "radicals_formed": "CC(=O)Nc1[c]cnc(-c2ccccc2)c1 + hydrogen atom ([H])", "bond_dissociation_enthalpy_kcal_per_mol": 113.9}
{"bond": "C-C", "radicals_formed": "CC(=O)Nc1c[c]ncc1 + phenyl radical ([c]1ccccc1)", "bond_dissociation_enthalpy_kcal_per_mol": 114.6}

### O=C(C=CCCc1ccccc1)C[N+](=O)[O-]

{"bond": "C-N", "radicals_formed": "[CH2]C(=O)C=CCCc1ccccc1 + O=[N+][O-]", "bond_dissociation_enthalpy_kcal_per_mol": 53.7}
{"bond": "C-C", "radicals_formed": "[CH2]C=CC(=O)C[N+](=O)[O-] + benzyl radical ([CH2]c1ccccc1)", "bond_dissociation_enthalpy_kcal_per_mol": 61.4}
{"bond": "C-C", "radicals_formed": "O=[C]C=CCCc1ccccc1 + [CH2][N+](=O)[O-]", "bond_dissociation_enthalpy_kcal_per_mol": 81.2}
{"bond": "C-H", "radicals_formed": "O=C(C=C[CH]Cc1ccccc1)C[N+](=O)[O-] + hydrogen atom ([H])", "bond_dissociation_enthalpy_kcal_per_mol": 83.2}
{"bond": "C-H", "radicals_formed": "O=C(C=CC[CH]c1ccccc1)C[N+](=O)[O-] + hydrogen atom ([H])", "bond_dissociation_enthalpy_kcal_per_mol": 89.5}
{"bond": "C-H", "radicals_formed": "O=C([CH][N+](=O)[O-])C=CCCc1ccccc1 + hydrogen atom ([H])", "bond_dissociation_enthalpy_kcal_per_mol": 97.5}
{"bond": "C-C", "radicals_formed": "O=[C]C[N+](=O)[O-] + [CH]=CCCc1ccccc1", "bond_dissociation_enthalpy_kcal_per_mol": 100.5}
{"bond": "C-C", "radicals_formed": "[CH]=CC(=O)C[N+](=O)[O-] + [CH2]Cc1ccccc1", "bond_dissociation_enthalpy_kcal_per_mol": 104.2}
{"bond": "C-C", "radicals_formed": "[CH2]CC=CC(=O)C[N+](=O)[O-] + phenyl radical ([c]1ccccc1)", "bond_dissociation_enthalpy_kcal_per_mol": 105.3}
{"bond": "C-H", "radicals_formed": "O=C(C=[C]CCc1ccccc1)C[N+](=O)[O-] + hydrogen atom ([H])", "bond_dissociation_enthalpy_kcal_per_mol": 107.4}
{"bond": "C-H", "radicals_formed": "O=C([C]=CCCc1ccccc1)C[N+](=O)[O-] + hydrogen atom ([H])", "bond_dissociation_enthalpy_kcal_per_mol": 108.5}
{"bond": "C-H", "radicals_formed": "O=C(C=CCCc1[c]cccc1)C[N+](=O)[O-] + hydrogen atom ([H])", "bond_dissociation_enthalpy_kcal_per_mol": 112.3}
{"bond": "C-H", "radicals_formed": "O=C(C=CCCc1c[c]ccc1)C[N+](=O)[O-] + hydrogen atom ([H])", "bond_dissociation_enthalpy_kcal_per_mol": 112.5}
{"bond": "C-H", "radicals_formed": "O=C(C=CCCc1cc[c]cc1)C[N+](=O)[O-] + hydrogen atom ([H])", "bond_dissociation_enthalpy_kcal_per_mol": 112.9}